Calculated enthalpies of homolysis (gas phase, 298.15 K, machine-learned potential, ±0.5 kcal/mol):

CC(C)OC(=O)CCl

{"bond": "C-Cl", "radicals_formed": "[CH2]C(=O)OC(C)C + [Cl]", "enthalpy_of_homolysis_kcal_per_mol": 76.5}
{"bond": "C-C", "radicals_formed": "CC(C)O[C]=O + [CH2]Cl", "enthalpy_of_homolysis_kcal_per_mol": 87.1}
{"bond": "C-C", "radicals_formed": "[CH3] + C[CH]OC(=O)CCl", "enthalpy_of_homolysis_kcal_per_mol": 90.2}
{"bond": "C-H", "radicals_formed": "CC(C)OC(=O)[CH]Cl + [H]", "enthalpy_of_homolysis_kcal_per_mol": 91.6}
{"bond": "C-O", "radicals_formed": "C[CH]C + [O]C(=O)CCl", "enthalpy_of_homolysis_kcal_per_mol": 91.8}
{"bond": "C-H", "radicals_formed": "C[C](C)OC(=O)CCl + [H]", "enthalpy_of_homolysis_kcal_per_mol": 99.6}
{"bond": "C-O", "radicals_formed": "CC(C)[O] + O=[C]CCl", "enthalpy_of_homolysis_kcal_per_mol": 100.0}
{"bond": "C-H", "radicals_formed": "[CH2]C(C)OC(=O)CCl + [H]", "enthalpy_of_homolysis_kcal_per_mol": 102.9}

CC(C)OC(=O)COC(F)(F)F

{"bond": "C-C", "radicals_formed": "CC(C)O[C]=O + [CH2]OC(F)(F)F", "enthalpy_of_homolysis_kcal_per_mol": 89.1}
{"bond": "C-O", "radicals_formed": "[CH2]C(=O)OC(C)C + [O]C(F)(F)F", "enthalpy_of_homolysis_kcal_per_mol": 90.5}
{"bond": "C-C", "radicals_formed": "[CH3] + C[CH]OC(=O)COC(F)(F)F", "enthalpy_of_homolysis_kcal_per_mol": 90.5}
{"bond": "C-H", "radicals_formed": "CC(C)OC(=O)[CH]OC(F)(F)F + [H]", "enthalpy_of_homolysis_kcal_per_mol": 92.8}
{"bond": "C-O", "radicals_formed": "C[CH]C + [O]C(=O)COC(F)(F)F", "enthalpy_of_homolysis_kcal_per_mol": 93.5}
{"bond": "C-H", "radicals_formed": "C[C](C)OC(=O)COC(F)(F)F + [H]", "enthalpy_of_homolysis_kcal_per_mol": 99.6}
{"bond": "C-O", "radicals_formed": "CC(C)[O] + O=[C]COC(F)(F)F", "enthalpy_of_homolysis_kcal_per_mol": 101.8}
{"bond": "C-H", "radicals_formed": "[CH2]C(C)OC(=O)COC(F)(F)F + [H]", "enthalpy_of_homolysis_kcal_per_mol": 103.3}
{"bond": "C-O", "radicals_formed": "CC(C)OC(=O)C[O] + F[C](F)F", "enthalpy_of_homolysis_kcal_per_mol": 104.2}
{"bond": "C-F", "radicals_formed": "CC(C)OC(=O)CO[C](F)F + [F]", "enthalpy_of_homolysis_kcal_per_mol": 127.5}

CC(C)OC(=O)COc1ccccc1

{"bond": "C-O", "radicals_formed": "[CH2]C(=O)OC(C)C + [O]c1ccccc1", "enthalpy_of_homolysis_kcal_per_mol": 60.5}
{"bond": "C-C", "radicals_formed": "CC(C)O[C]=O + [CH2]Oc1ccccc1", "enthalpy_of_homolysis_kcal_per_mol": 88.1}
{"bond": "C-H", "radicals_formed": "CC(C)OC(=O)[CH]Oc1ccccc1 + [H]", "enthalpy_of_homolysis_kcal_per_mol": 90.1}
{"bond": "C-C", "radicals_formed": "[CH3] + C[CH]OC(=O)COc1ccccc1", "enthalpy_of_homolysis_kcal_per_mol": 90.4}
{"bond": "C-O", "radicals_formed": "C[CH]C + [O]C(=O)COc1ccccc1", "enthalpy_of_homolysis_kcal_per_mol": 93.0}
{"bond": "C-H", "radicals_formed": "C[C](C)OC(=O)COc1ccccc1 + [H]", "enthalpy_of_homolysis_kcal_per_mol": 99.6}
{"bond": "C-O", "radicals_formed": "CC(C)[O] + O=[C]COc1ccccc1", "enthalpy_of_homolysis_kcal_per_mol": 101.7}
{"bond": "C-O", "radicals_formed": "CC(C)OC(=O)C[O] + [c]1ccccc1", "enthalpy_of_homolysis_kcal_per_mol": 102.9}
{"bond": "C-H", "radicals_formed": "[CH2]C(C)OC(=O)COc1ccccc1 + [H]", "enthalpy_of_homolysis_kcal_per_mol": 103.0}
{"bond": "C-H", "radicals_formed": "CC(C)OC(=O)COc1c[c]ccc1 + [H]", "enthalpy_of_homolysis_kcal_per_mol": 112.6}
{"bond": "C-H", "radicals_formed": "CC(C)OC(=O)COc1[c]cccc1 + [H]", "enthalpy_of_homolysis_kcal_per_mol": 112.8}
{"bond": "C-H", "radicals_formed": "CC(C)OC(=O)COc1cc[c]cc1 + [H]", "enthalpy_of_homolysis_kcal_per_mol": 113.7}

CC(C)OC(=O)CP(C)C

{"bond": "C-P", "radicals_formed": "[CH2]C(=O)OC(C)C + C[P]C", "enthalpy_of_homolysis_kcal_per_mol": 71.1}
{"bond": "C-P", "radicals_formed": "C[P]CC(=O)OC(C)C + [CH3]", "enthalpy_of_homolysis_kcal_per_mol": 75.0}
{"bond": "C-C", "radicals_formed": "CC(C)O[C]=O + [CH2]P(C)C", "enthalpy_of_homolysis_kcal_per_mol": 89.3}
{"bond": "C-C", "radicals_formed": "[CH3] + C[CH]OC(=O)CP(C)C", "enthalpy_of_homolysis_kcal_per_mol": 89.7}
{"bond": "C-O", "radicals_formed": "C[CH]C + CP(C)CC([O])=O", "enthalpy_of_homolysis_kcal_per_mol": 90.4}
{"bond": "C-H", "radicals_formed": "CC(C)OC(=O)[CH]P(C)C + [H]", "enthalpy_of_homolysis_kcal_per_mol": 91.4}
{"bond": "C-H", "radicals_formed": "[CH2]P(C)CC(=O)OC(C)C + [H]", "enthalpy_of_homolysis_kcal_per_mol": 97.6}
{"bond": "C-H", "radicals_formed": "C[C](C)OC(=O)CP(C)C + [H]", "enthalpy_of_homolysis_kcal_per_mol": 99.2}
{"bond": "C-O", "radicals_formed": "CC(C)[O] + CP(C)C[C]=O", "enthalpy_of_homolysis_kcal_per_mol": 101.5}
{"bond": "C-H", "radicals_formed": "[CH2]C(C)OC(=O)CP(C)C + [H]", "enthalpy_of_homolysis_kcal_per_mol": 102.7}